**Electron affinities of radicals (computed, isolated molecules, 298.15 K, from a machine-learned potential, ±0.02 eV)**

radical: anion; electron affinity (eV)
NC([N]O)c1nn[nH]n1: NC([N-]O)c1nn[nH]n1; 0.976
NC(N[O])c1nn[nH]n1: NC(N[O-])c1nn[nH]n1; 1.019
[NH]C(NO)c1nn[nH]n1: [NH-]C(NO)c1nn[nH]n1; 1.986
Cc1ccc2ccc(C([NH])=O)cc2n1: Cc1ccc2ccc(C([NH-])=O)cc2n1; 3.143
NC(NO)C1=N[N]N=N1: NC(NO)c1nn[n-]n1; 4.423